## Bond dissociation enthalpies (computed, isolated molecules, 298.15 K)

### BrC1CCC(C2CC2)C1 (±2 kJ/mol)

{"bond": "C-Br", "radicals_formed": "[Br] + [CH]1CCC(C2CC2)C1", "bond_dissociation_enthalpy_kj_per_mol": 291.3}
{"bond": "C-C", "radicals_formed": "BrC1C[CH]CC1 + [CH]1CC1", "bond_dissociation_enthalpy_kj_per_mol": 400.1}
{"bond": "C-H", "radicals_formed": "Br[C]1CCC(C2CC2)C1 + [H]", "bond_dissociation_enthalpy_kj_per_mol": 402.6}
{"bond": "C-H", "radicals_formed": "BrC1[CH]CC(C2CC2)C1 + [H]", "bond_dissociation_enthalpy_kj_per_mol": 390.8}
{"bond": "C-H", "radicals_formed": "BrC1C[CH]C(C2CC2)C1 + [H]", "bond_dissociation_enthalpy_kj_per_mol": 405.6}
{"bond": "C-H", "radicals_formed": "BrC1CC[C](C2CC2)C1 + [H]", "bond_dissociation_enthalpy_kj_per_mol": 390.2}
{"bond": "C-H", "radicals_formed": "BrC1CCC([C]2CC2)C1 + [H]", "bond_dissociation_enthalpy_kj_per_mol": 444.8}
{"bond": "C-H", "radicals_formed": "BrC1CCC(C2[CH]C2)C1 + [H]", "bond_dissociation_enthalpy_kj_per_mol": 455.2}
{"bond": "C-H", "radicals_formed": "BrC1[CH]C(C2CC2)CC1 + [H]", "bond_dissociation_enthalpy_kj_per_mol": 391.7}

### CN(C)C1CC(CN)C(C(=O)c2scnc2Oc2cnn[nH]2)C1 (±3 kJ/mol)

{"bond": "C-N", "radicals_formed": "[CH3] + C[N]C1CC(CN)C(C(=O)c2scnc2Oc2cnn[nH]2)C1", "bond_dissociation_enthalpy_kj_per_mol": 338.2}
{"bond": "C-N", "radicals_formed": "C[N]C + NCC1C[CH]CC1C(=O)c1scnc1Oc1cnn[nH]1", "bond_dissociation_enthalpy_kj_per_mol": 337.1}
{"bond": "C-C", "radicals_formed": "CN(C)C1C[CH]C(C(=O)c2scnc2Oc2cnn[nH]2)C1 + [CH2]N", "bond_dissociation_enthalpy_kj_per_mol": 345.6}
{"bond": "C-N", "radicals_formed": "[CH2]C1CC(N(C)C)CC1C(=O)c1scnc1Oc1cnn[nH]1 + [NH2]", "bond_dissociation_enthalpy_kj_per_mol": 370.1}
{"bond": "C-C", "radicals_formed": "CN(C)C1C[CH]C(CN)C1 + O=[C]c1scnc1Oc1cnn[nH]1", "bond_dissociation_enthalpy_kj_per_mol": 367.9}
{"bond": "C-C", "radicals_formed": "CN(C)C1CC([C]=O)C(CN)C1 + [c]1scnc1Oc1cnn[nH]1", "bond_dissociation_enthalpy_kj_per_mol": 465.7}
{"bond": "C-O", "radicals_formed": "CN(C)C1CC(CN)C(C(=O)c2[c]ncs2)C1 + [O]c1cnn[nH]1", "bond_dissociation_enthalpy_kj_per_mol": 319.6}
{"bond": "C-O", "radicals_formed": "CN(C)C1CC(CN)C(C(=O)c2scnc2[O])C1 + [c]1cnn[nH]1", "bond_dissociation_enthalpy_kj_per_mol": 354.6}
{"bond": "C-H", "radicals_formed": "[CH2]N(C)C1CC(CN)C(C(=O)c2scnc2Oc2cnn[nH]2)C1 + [H]", "bond_dissociation_enthalpy_kj_per_mol": 402.1}
{"bond": "C-H", "radicals_formed": "CN(C)[C]1CC(CN)C(C(=O)c2scnc2Oc2cnn[nH]2)C1 + [H]", "bond_dissociation_enthalpy_kj_per_mol": 382.6}
{"bond": "C-H", "radicals_formed": "CN(C)C1[CH]C(CN)C(C(=O)c2scnc2Oc2cnn[nH]2)C1 + [H]", "bond_dissociation_enthalpy_kj_per_mol": 420.7}
{"bond": "C-H", "radicals_formed": "CN(C)C1C[C](CN)C(C(=O)c2scnc2Oc2cnn[nH]2)C1 + [H]", "bond_dissociation_enthalpy_kj_per_mol": 393.2}
{"bond": "C-H", "radicals_formed": "CN(C)C1CC([CH]N)C(C(=O)c2scnc2Oc2cnn[nH]2)C1 + [H]", "bond_dissociation_enthalpy_kj_per_mol": 400.7}
{"bond": "N-H", "radicals_formed": "CN(C)C1CC(C[NH])C(C(=O)c2scnc2Oc2cnn[nH]2)C1 + [H]", "bond_dissociation_enthalpy_kj_per_mol": 427.6}
{"bond": "C-H", "radicals_formed": "CN(C)C1C[C](C(=O)c2scnc2Oc2cnn[nH]2)C(CN)C1 + [H]", "bond_dissociation_enthalpy_kj_per_mol": 374.9}
{"bond": "C-H", "radicals_formed": "CN(C)C1CC(CN)C(C(=O)c2s[c]nc2Oc2cnn[nH]2)C1 + [H]", "bond_dissociation_enthalpy_kj_per_mol": 472.3}
{"bond": "C-H", "radicals_formed": "CN(C)C1CC(CN)C(C(=O)c2scnc2Oc2[c]nn[nH]2)C1 + [H]", "bond_dissociation_enthalpy_kj_per_mol": 517.3}
{"bond": "N-H", "radicals_formed": "CN(C)C1CC(CN)C(C(=O)c2scnc2OC2=CN=N[N]2)C1 + [H]", "bond_dissociation_enthalpy_kj_per_mol": 432.5}
{"bond": "C-H", "radicals_formed": "CN(C)C1[CH]C(C(=O)c2scnc2Oc2cnn[nH]2)C(CN)C1 + [H]", "bond_dissociation_enthalpy_kj_per_mol": 436.9}

### C1CC1C1CS1 (±1.8 kJ/mol)

{"bond": "C-C", "radicals_formed": "[CH]1CC1 + [CH]1CS1", "bond_dissociation_enthalpy_kj_per_mol": 426.4}
{"bond": "C-H", "radicals_formed": "[CH]1CC1C1CS1 + [H]", "bond_dissociation_enthalpy_kj_per_mol": 456.7}
{"bond": "C-H", "radicals_formed": "C1C[C]1C1CS1 + [H]", "bond_dissociation_enthalpy_kj_per_mol": 430.6}
{"bond": "C-H", "radicals_formed": "C1S[C]1C1CC1 + [H]", "bond_dissociation_enthalpy_kj_per_mol": 413.8}
{"bond": "C-H", "radicals_formed": "[CH]1SC1C1CC1 + [H]", "bond_dissociation_enthalpy_kj_per_mol": 423.1}

### OC1CC1 (±1.6 kJ/mol)

{"bond": "C-O", "radicals_formed": "[OH] + [CH]1CC1", "bond_dissociation_enthalpy_kj_per_mol": 429.6}
{"bond": "O-H", "radicals_formed": "[O]C1CC1 + [H]", "bond_dissociation_enthalpy_kj_per_mol": 388.2}
{"bond": "C-H", "radicals_formed": "O[C]1CC1 + [H]", "bond_dissociation_enthalpy_kj_per_mol": 429.6}
{"bond": "C-H", "radicals_formed": "OC1[CH]C1 + [H]", "bond_dissociation_enthalpy_kj_per_mol": 455.0}

### CSc1cc([N+](=O)[O-])on1 (±2 kJ/mol)

{"bond": "C-S", "radicals_formed": "[CH3] + O=[N+]([O-])c1cc([S])no1", "bond_dissociation_enthalpy_kj_per_mol": 311.7}
{"bond": "C-S", "radicals_formed": "C[S] + O=[N+]([O-])c1c[c]no1", "bond_dissociation_enthalpy_kj_per_mol": 389.2}
{"bond": "C-H", "radicals_formed": "[CH2]Sc1cc([N+](=O)[O-])on1 + [H]", "bond_dissociation_enthalpy_kj_per_mol": 403.8}
{"bond": "C-H", "radicals_formed": "CSc1[c]c([N+](=O)[O-])on1 + [H]", "bond_dissociation_enthalpy_kj_per_mol": 516.7}
{"bond": "C-N", "radicals_formed": "CSc1c[c]on1 + O=[N+][O-]", "bond_dissociation_enthalpy_kj_per_mol": 290.8}

### CN(C=O)CC(N)=O (±1.9 kJ/mol)

{"bond": "C-N", "radicals_formed": "[CH3] + NC(=O)C[N]C=O", "bond_dissociation_enthalpy_kj_per_mol": 394.8}
{"bond": "C-N", "radicals_formed": "C[N]CC(N)=O + [CH]=O", "bond_dissociation_enthalpy_kj_per_mol": 389.4}
{"bond": "C-N", "radicals_formed": "C[N]C=O + [CH2]C(N)=O", "bond_dissociation_enthalpy_kj_per_mol": 383.7}
{"bond": "C-C", "radicals_formed": "[CH2]N(C)C=O + N[C]=O", "bond_dissociation_enthalpy_kj_per_mol": 342.4}
{"bond": "C-N", "radicals_formed": "CN(C=O)C[C]=O + [NH2]", "bond_dissociation_enthalpy_kj_per_mol": 424.0}
{"bond": "C-H", "radicals_formed": "[CH2]N(C=O)CC(N)=O + [H]", "bond_dissociation_enthalpy_kj_per_mol": 395.9}
{"bond": "C-H", "radicals_formed": "CN([C]=O)CC(N)=O + [H]", "bond_dissociation_enthalpy_kj_per_mol": 402.0}
{"bond": "C-H", "radicals_formed": "CN([CH]C(N)=O)C=O + [H]", "bond_dissociation_enthalpy_kj_per_mol": 377.8}
{"bond": "N-H", "radicals_formed": "CN(C=O)CC([NH])=O + [H]", "bond_dissociation_enthalpy_kj_per_mol": 482.8}

### C=CC(Br)OC#N (±1.8 kJ/mol)

{"bond": "C-C", "radicals_formed": "[CH]=C + N#CO[CH]Br", "bond_dissociation_enthalpy_kj_per_mol": 427.0}
{"bond": "C-Br", "radicals_formed": "C=C[CH]OC#N + [Br]", "bond_dissociation_enthalpy_kj_per_mol": 225.0}
{"bond": "C-O", "radicals_formed": "C=C[CH]Br + N#C[O]", "bond_dissociation_enthalpy_kj_per_mol": 204.0}
{"bond": "C-O", "radicals_formed": "C=CC([O])Br + [C]#N", "bond_dissociation_enthalpy_kj_per_mol": 438.9}
{"bond": "C-H", "radicals_formed": "[CH]=CC(Br)OC#N + [H]", "bond_dissociation_enthalpy_kj_per_mol": 468.7}
{"bond": "C-H", "radicals_formed": "C=[C]C(Br)OC#N + [H]", "bond_dissociation_enthalpy_kj_per_mol": 456.8}
{"bond": "C-H", "radicals_formed": "C=C[C](Br)OC#N + [H]", "bond_dissociation_enthalpy_kj_per_mol": 366.8}